Conformers, computed (gas phase, atoms numbered as in the SMILES, hydrogens last, ±0.1 kcal/mol)

CN(C)/N=C\C=C/C(=O)O

conformer: shape | energy above the lowest (kcal/mol)
1: C1-N2-N4-C5 165°; N4-C5-C6-C7 165°; C6-C7-C8-O9 -6°; C7-C8-O10-H20 180° | 0.00
2: C1-N2-N4-C5 75°; N4-C5-C6-C7 -164°; C6-C7-C8-O9 -175°; C7-C8-O10-H20 180° | 1.12

CN(C)/N=C/C=C/C(C)(C)C

1: C1-N2-N4-C5 -153°; N4-C5-C6-C7 179°; C6-C7-C8-C9 121° | 0.00
2: C1-N2-N4-C5 -152°; N4-C5-C6-C7 14°; C6-C7-C8-C9 -122° | 3.01

CN(C)/N=C\C=C/C(C)(C)C

1: C1-N2-N4-C5 -75°; N4-C5-C6-C7 165°; C6-C7-C8-C9 -170° | 0.00
2: C1-N2-N4-C5 166°; N4-C5-C6-C7 160°; C6-C7-C8-C9 -118° | 0.20

CN(C)/N=C\C=C\C(C)(C)C

1: C1-N2-N4-C5 -82°; N4-C5-C6-C7 174°; C6-C7-C8-C9 -121° | 0.00
2: C1-N2-N4-C5 -167°; N4-C5-C6-C7 11°; C6-C7-C8-C9 122° | 3.63